Geometry (computed, gas phase, Å, at the energy minimum):

16
C7H7ClO
C 0.8631 0.5572 0.1682
H 0.4133 0.9958 -1.8925
H 2.3130 0.7922 2.3390
C 0.0711 0.4341 -1.0325
H 0.5521 0.0132 1.0535
C -1.0460 -0.3153 -1.1645
C -2.7630 -1.8342 -0.3747
Cl -3.5169 -2.8149 0.8161
C 2.7270 1.3892 1.5055
C -1.6517 -1.1292 -0.1333
H -3.2645 -1.8407 -1.3310
H -1.5450 -0.3164 -2.1262
O 3.7345 2.0464 1.6537
C 1.9736 1.3140 0.2541
H 2.3471 1.8850 -0.5865
H -1.2078 -1.1763 0.8512
SMILES: O=C/C=C/C=C\C=C\Cl

17
C7H8O2
C -0.1895 0.4406 -0.1123
C 1.8030 0.1246 1.3127
O 3.7206 -0.3664 2.6744
H -1.3153 -1.1611 -1.0259
H 3.7500 0.5907 2.7566
H -2.1955 1.7496 -1.4815
H -3.1904 -1.0685 -2.3786
C -2.1903 0.6689 -1.5448
C 2.6738 -0.7150 1.8935
O -4.1069 0.6387 -2.9337
H -0.1222 1.5170 -0.0001
C 0.7163 -0.3536 0.4969
H 1.9083 1.1953 1.4533
C -1.2611 -0.0807 -0.9195
C -3.2362 0.0360 -2.3416
H 2.6045 -1.7875 1.7783
H 0.6311 -1.4287 0.3722
SMILES: O=C/C=C/C=C/C=C/O

17
C7H8O2
O 3.2643 1.9354 0.8067
H 0.1546 -1.6398 1.4633
C 1.2129 1.2321 -0.1226
C -2.0348 -1.7206 -0.0798
C 1.1073 0.0827 0.7456
H -1.1337 -0.0007 -0.8397
C 0.1030 -0.8242 0.7530
H 3.8959 2.6454 0.6910
H 1.9154 -0.0522 1.4523
C 2.2401 2.0930 -0.0740
H 0.4480 1.4398 -0.8550
H -2.0236 -2.5506 0.6152
H 2.2972 2.9482 -0.7335
O -4.0944 -2.4045 -1.0265
C -1.0490 -0.8025 -0.1139
C -3.1680 -1.6223 -0.9953
H -3.1351 -0.7593 -1.6867
SMILES: O=C/C=C/C=C\C=C/O

20
C8H7F3O2
C 0.2873 -0.2719 1.3105
H -1.8631 -0.3975 1.5180
C 1.5399 0.5027 -2.0697
C -0.9660 -0.7605 3.3771
H -3.1391 -0.8497 3.4161
C 0.2920 0.0105 -0.0082
F 1.2044 -0.0257 -4.7422
H -0.0668 -0.8539 3.9727
C -2.2452 -0.9550 4.0578
F 1.1074 2.0660 -4.2861
F -0.7091 0.9573 -4.6218
O 0.3599 0.6061 -2.7839
C 0.4949 0.8981 -4.0946
O -2.3550 -1.2146 5.2370
H -0.6495 0.0843 -0.5391
H 2.4484 0.6580 -2.6299
C 1.5035 0.2218 -0.7648
C -0.9258 -0.4787 2.0612
H 1.2268 -0.3487 1.8471
H 2.4551 0.1513 -0.2570
SMILES: O=C/C=C/C=C/C=C\OC(F)(F)F

20
C8H7F3O2
H 0.3896 0.4037 -1.2562
O 0.6524 2.7431 1.0657
C -0.9464 -4.1158 -1.6884
O -1.2919 -5.2735 -1.7823
C -0.5665 -2.0666 -0.4198
F 0.3038 4.7898 0.2677
C 1.0490 4.0334 1.0727
H -0.5855 -3.5596 -2.5734
F 0.9376 4.4831 2.3038
H -0.2088 0.5355 1.8009
H -0.2325 -1.6264 -1.3532
C 0.7038 2.1069 -0.1604
C 0.3201 0.8323 -0.2680
C -0.9668 -3.3518 -0.4413
F 2.3140 4.1697 0.6762
C -0.5585 -1.2513 0.7718
H -0.9011 -1.7295 1.6808
C -0.1641 0.0395 0.8409
H -1.3139 -3.8615 0.4487
H 1.0656 2.6989 -0.9864
SMILES: O=C/C=C/C=C\C=C/OC(F)(F)F

20
C8H7F3O2
H -0.2227 0.4095 0.8877
H -1.0289 3.7428 -1.7156
C -0.3591 2.0270 -2.8727
C -0.2193 1.2529 -1.7800
F -0.5011 -3.1289 3.6355
F -0.0117 -1.5490 5.0162
H -0.1422 1.6607 -3.8682
H 0.6539 -2.4796 1.4492
O -0.9638 4.1653 -3.6855
C -0.8165 3.4107 -2.7487
C 0.3784 -0.9308 -0.7541
O 0.0557 -1.1010 2.9096
C 0.2681 -2.0591 3.8373
H 0.7207 -1.9431 -0.9335
H -0.4558 1.6918 -0.8166
C 0.1250 -0.5796 0.6249
C 0.2258 -0.1198 -1.8236
C 0.3100 -1.4669 1.6037
F 1.5320 -2.4823 3.8379
H 0.4516 -0.5206 -2.8036
SMILES: O=C/C=C/C=C\C=C\OC(F)(F)F